Calculated bonds broken and formed (isolated molecules, 298.15 K, bond dissociation enthalpies in kJ/mol, machine-learned potential, ±2 kJ/mol):

O=C(Cl)c1nnno1 + methane, C → CC(=O)c1nnno1 + hydrogen chloride, Cl; broken C-Cl in O=C(Cl)c1nnno1 347, C-H in methane, C 438; formed C-C in CC(=O)c1nnno1 383, Cl-H in hydrogen chloride, Cl 431; ΔH 785 - 814 = -29 kJ/mol